Distorted molecules, calculated positions (nm) and forces (kJ/mol/nm, ±9). Atoms in the order of the SMILES, hydrogens last

# CS(=O)(=O)[C@H](Cl)CCc1ccc(F)cc1

Energy above the relaxed shape: 184.2 kJ/mol

atom x y z Fx Fy Fz
C1 -0.2430 0.1018 0.2836 2 -6 -389
S2 -0.0849 0.0240 0.2847 410 -724 1200
O3 0.0156 0.1262 0.2902 -223 -190 -264
O4 -0.0860 -0.0814 0.3814 -147 66 1268
C5 -0.0673 -0.0730 0.1414 -1821 7191 -5486
Cl6 -0.2064 -0.1562 0.0873 -773 -1338 312
C7 0.0638 -0.1207 0.1114 1815 -2196 993
C8 0.0928 -0.1727 -0.0296 -252 88 -57
C9 0.0925 -0.0632 -0.1329 -83 17 41
C10 -0.0136 -0.0494 -0.2223 -28 11 9
C11 -0.0163 0.0540 -0.3155 -33 -20 -21
C12 0.0888 0.1434 -0.3176 4 26 -17
F13 0.0873 0.2435 -0.4071 -2 -15 11
C14 0.1960 0.1333 -0.2306 22 -23 20
C15 0.1967 0.0294 -0.1384 20 30 -3
H16 -0.2473 0.1724 0.2011 -38 9 12
H17 -0.2490 0.1545 0.3786 88 -59 6
H18 -0.3207 0.0265 0.2762 4 0 12
H19 -0.0749 0.0344 0.0495 183 -2308 2223
H20 0.0641 -0.2027 0.1832 1148 -678 -32
H21 0.1410 -0.0495 0.1413 -296 81 92
H22 0.0192 -0.2485 -0.0563 7 -15 -17
H23 0.1901 -0.2219 -0.0278 -33 46 67
H24 -0.0953 -0.1203 -0.2191 12 12 -1
H25 -0.0979 0.0653 -0.3854 18 0 17
H26 0.2765 0.2052 -0.2360 -9 -2 3
H27 0.2800 0.0204 -0.0699 5 0 3

# C1=C[C@H](c2cccs2)[C@H]([C@@H]2CO2)CC1

Energy above the relaxed shape: 648.0 kJ/mol

atom x y z Fx Fy Fz
C1 0.1836 0.2069 0.0588 2026 1032 2103
C2 0.0752 0.1679 0.1298 29 -1061 -5836
C3 -0.0311 0.0789 0.0555 1871 1594 4143
C4 -0.0334 -0.0442 0.1320 -2707 -5777 736
C5 -0.1571 -0.1295 0.1453 12347 -3181 3888
C6 -0.1197 -0.2614 0.2204 1768 5391 -1780
C7 0.0177 -0.2631 0.2566 -3743 -1979 -865
S8 0.1076 -0.1407 0.1898 -319 2004 -462
C9 -0.0027 0.0774 -0.0842 -6666 599 -4315
C10 -0.0935 -0.0280 -0.1540 2662 -2069 4730
C11 -0.1787 -0.0130 -0.2594 5487 3424 -14938
O12 -0.2345 0.0019 -0.1573 -7162 929 12717
C13 0.1242 0.0443 -0.1237 8750 -1017 -3032
C14 0.2345 0.1723 -0.0777 -4630 -3877 553
H15 0.2674 0.2531 0.1190 -1158 63 -393
H16 0.0487 0.1984 0.2210 -334 1000 3427
H17 -0.1296 0.1104 0.0779 -1011 1095 -293
H18 -0.2433 -0.1010 0.1250 -7348 2413 -1926
H19 -0.1987 -0.3219 0.2475 -972 -1599 701
H20 0.0515 -0.3569 0.2990 762 505 160
H21 -0.0499 0.1724 -0.1275 1213 -652 420
H22 -0.0754 -0.1322 -0.1100 -301 1391 -934
H23 -0.1982 -0.0865 -0.3290 -680 -2056 -1259
H24 -0.1658 0.0881 -0.3208 112 -1493 463
H25 0.1551 -0.0603 -0.0749 -315 2181 -955
H26 0.1558 0.0341 -0.2495 -1600 89 3437
H27 0.2186 0.2352 -0.1605 140 1363 -472
H28 0.3273 0.1260 -0.0735 1778 -312 -18

# N=C(C[SiH3])c1ccncc1

Energy above the relaxed shape: 121.4 kJ/mol

atom x y z Fx Fy Fz
N1 -0.0002 -0.2341 0.0103 2359 1314 535
C2 -0.0363 -0.1123 0.0192 -2897 -380 158
C3 -0.1868 -0.0708 0.0011 4620 692 -3677
Si4 -0.2138 -0.0205 -0.1841 2286 -97 687
C5 0.0586 -0.0067 0.0532 3112 -879 -437
C6 0.1960 -0.0410 0.0745 174 1450 671
C7 0.2964 0.0543 0.1025 -4885 1074 -912
N8 0.2624 0.1874 0.1037 1712 -791 509
C9 0.1379 0.2202 0.0804 230 673 -362
C10 0.0398 0.1269 0.0509 -4374 2816 -628
H11 -0.0728 -0.2972 -0.0039 -1649 -1014 -479
H12 -0.2075 0.0100 0.0565 -767 2895 2070
H13 -0.2505 -0.1436 0.0229 -2382 -3262 947
H14 -0.1846 -0.1371 -0.2697 131 65 4
H15 -0.3475 0.0110 -0.2013 -1872 595 -268
H16 -0.1239 0.0992 -0.2208 -597 -827 224
H17 0.2214 -0.1413 0.0782 380 -1732 -75
H18 0.3912 0.0272 0.1291 2255 -500 385
H19 0.1166 0.3290 0.0786 -26 -842 38
H20 -0.0659 0.1755 0.0250 2190 -1248 612

# O=C[C@@H]1C=C[C@H](C2CCC2)C=C1

Energy above the relaxed shape: 1025.0 kJ/mol

atom x y z Fx Fy Fz
O1 0.1322 -0.4006 -0.1733 -326 1422 1995
C2 0.0906 -0.2967 -0.1165 1299 -3637 -4363
C3 -0.0028 -0.2140 -0.2000 1981 4550 8684
C4 0.0767 -0.0795 -0.2150 -204 2140 -1955
C5 0.0465 0.0422 -0.1526 -1574 -7643 -47
C6 -0.0533 0.0423 -0.0387 -808 5722 -8449
C7 0.0045 0.0756 0.0751 5243 2175 11213
C8 -0.0847 0.1115 0.2079 2560 5351 -3844
C9 0.0296 0.2145 0.2600 -3385 4158 -5861
C10 0.0893 0.2281 0.1035 8682 -23627 24986
C11 -0.1340 -0.0643 -0.0401 -7008 -10592 717
C12 -0.1183 -0.1994 -0.0983 595 6464 40
H13 0.1303 -0.2675 -0.0210 -206 487 619
H14 -0.0297 -0.2481 -0.2845 -1422 -2943 -5685
H15 0.1527 -0.0736 -0.3100 -1717 -393 2487
H16 0.1034 0.1178 -0.1771 2449 4038 -882
H17 -0.1220 0.1366 -0.0721 864 -1460 730
H18 0.0750 -0.0079 0.1187 -898 1272 -1125
H19 -0.0937 0.0488 0.2840 -1540 -3193 2448
H20 -0.1669 0.1789 0.1704 198 -1197 858
H21 0.0029 0.3229 0.2959 121 -2255 -220
H22 0.0988 0.1722 0.3156 3047 -1936 2637
H23 0.0579 0.2709 0.0522 -15191 21310 -23267
H24 0.1861 0.2172 0.0931 4614 -453 -313
H25 -0.2382 -0.0681 0.0274 2856 633 -1462
H26 -0.1957 -0.2717 -0.0869 -232 -393 60

# O=[N+]([O-])[C@H]1O[C@H]1CCl

Energy above the relaxed shape: 24.7 kJ/mol

atom x y z Fx Fy Fz
O1 -0.1759 -0.1130 -0.1794 1034 799 605
N2 -0.0651 -0.0669 -0.1465 -492 -1725 -495
O3 0.0097 -0.0013 -0.2142 53 937 -694
C4 -0.0092 -0.1146 -0.0188 -489 -33 1337
O5 0.1272 -0.0980 0.0063 -695 70 -301
C6 0.0316 -0.0179 0.0823 1248 253 -151
C7 0.0421 0.1297 0.0610 -978 -590 1706
Cl8 -0.1128 0.1996 0.1173 -15 112 185
H9 -0.0580 -0.2053 0.0152 114 -48 -396
H10 0.0299 -0.0462 0.1853 -371 -298 442
H11 0.0462 0.1528 -0.0385 444 574 -2328
H12 0.1221 0.1749 0.1175 143 -52 89

# O=C=NCc1cccs1

Energy above the relaxed shape: 30.3 kJ/mol

atom x y z Fx Fy Fz
O1 -0.2704 0.2109 -0.0074 -1429 240 567
C2 -0.1733 0.1981 -0.0684 1088 -321 -52
N3 -0.0703 0.1949 -0.1300 205 87 -445
C4 0.0389 0.0993 -0.1366 -236 405 -910
C5 0.0436 0.0045 -0.0247 519 375 925
C6 0.0137 -0.1288 -0.0277 395 1395 1788
C7 0.0251 -0.1834 0.1007 920 -696 3006
C8 0.0713 -0.0959 0.2028 -976 -424 -3157
S9 0.0949 0.0616 0.1359 -518 -935 -947
H10 0.0307 0.0456 -0.2320 -1 1 262
H11 0.1285 0.1588 -0.1431 391 125 19
H12 -0.0186 -0.1802 -0.1119 -443 -727 -1307
H13 0.0095 -0.2885 0.1312 -82 642 -577
H14 0.0850 -0.1170 0.3049 167 -166 826

# [N-]=[N+]=NC(=O)Cc1ccccc1

Energy above the relaxed shape: 43.5 kJ/mol

atom x y z Fx Fy Fz
N1 0.2118 0.4076 -0.0837 -1040 -2225 2037
N2 0.1788 0.3179 -0.0179 1771 3665 -3325
N3 0.1582 0.2137 0.0407 -887 -1332 1331
C4 0.0193 0.2050 0.0843 1541 -1454 146
O5 -0.0596 0.2887 0.0589 -1362 1245 -211
C6 -0.0065 0.0740 0.1549 790 208 -149
C7 -0.0247 -0.0354 0.0527 -1521 1235 109
C8 0.0758 -0.1228 0.0278 2040 -2595 -1011
C9 0.0609 -0.2259 -0.0696 -3056 2116 -17
C10 -0.0645 -0.2295 -0.1432 3245 -1951 259
C11 -0.1618 -0.1396 -0.1172 -1438 1186 31
C12 -0.1455 -0.0403 -0.0203 1397 -1072 -45
H13 -0.0954 0.0868 0.2125 -517 52 460
H14 0.0799 0.0531 0.2198 -369 -12 -177
H15 0.1731 -0.1212 0.0814 -906 281 -252
H16 0.1365 -0.2946 -0.0913 971 -817 -158
H17 -0.0758 -0.3099 -0.2188 -73 726 533
H18 -0.2532 -0.1437 -0.1763 107 78 248
H19 -0.2219 0.0297 -0.0012 -691 668 187

# O=C(CCF)C[C@H](O)B(O)O

Energy above the relaxed shape: 120.5 kJ/mol

atom x y z Fx Fy Fz
O1 0.0406 -0.0055 0.1084 1224 142 -1383
C2 0.0736 0.0135 -0.0095 -4784 -598 1848
C3 0.1947 0.0771 -0.0516 925 285 855
C4 0.2632 0.1585 0.0474 -486 -673 4947
F5 0.1894 0.2739 0.0771 355 -103 -653
C6 -0.0356 -0.0231 -0.1151 1276 1305 -201
C7 -0.1722 -0.0520 -0.0530 -433 445 -1720
O8 -0.2338 0.0697 -0.0057 234 -841 521
B9 -0.1684 -0.1523 0.0664 1932 -3054 -1697
O10 -0.2363 -0.1368 0.1788 1445 -4235 636
O11 -0.0997 -0.2782 0.0357 -1381 1679 2031
H12 0.2581 -0.0015 -0.0752 1489 -1548 -702
H13 0.1899 0.1379 -0.1339 -819 1031 -2408
H14 0.2655 0.1033 0.1523 156 826 -2088
H15 0.3633 0.1829 0.0217 666 503 -416
H16 -0.0417 0.0665 -0.1854 -7 -1068 632
H17 0.0065 -0.1063 -0.1722 -367 -101 -127
H18 -0.2338 -0.0948 -0.1404 570 360 1280
H19 -0.2453 0.1287 -0.0785 -108 455 -572
H20 -0.2677 -0.0541 0.1778 -2052 4745 369
H21 -0.1051 -0.3305 0.1195 167 445 -1151